# Reaction enthalpies from bond strengths (calculated, isolated molecules, 298.15 K, bond dissociation enthalpies in kJ/mol, ±3 kJ/mol)

CSc1cccc(NCS(C)(=O)=O)c1 + N → CS(=O)(=O)CNN + CSc1ccccc1: ΔH 137 kJ/mol
  broken: N-C in CSc1cccc(NCS(C)(=O)=O)c1 427, N-H in N 449
  formed: N-N in CS(=O)(=O)CNN 273, C-H in CSc1ccccc1 466